Computed positions (Å) and forces (eV/Å, ±0.009), distorted molecules. Atoms in the order of the SMILES, hydrogens last

FC(F)(F)O/C=C\[C@@H]1C[C@@H]1c1cccs1

Energy above the relaxed shape: 3.196 eV

atom x y z Fx Fy Fz
F1 0.256 -4.847 1.916 -0.012 0.013 -0.007
C2 -0.574 -3.823 1.958 -0.014 -0.035 0.025
F3 -1.699 -4.160 1.324 0.008 0.006 -0.005
F4 -0.903 -3.595 3.232 0.006 0.007 -0.008
O5 0.036 -2.769 1.391 0.006 0.038 -0.015
C6 -0.703 -1.589 1.357 -0.002 -0.029 0.010
C7 -0.178 -0.498 0.815 0.011 -0.024 -0.012
C8 1.161 -0.421 0.216 -0.023 0.088 -0.006
C9 2.000 0.812 0.449 -0.025 -0.022 0.045
C10 1.418 0.573 -0.910 0.019 0.367 0.254
C11 0.327 1.436 -1.406 1.939 -8.428 -2.688
C12 -0.172 2.542 -1.250 8.171 10.004 11.766
C13 -1.142 3.216 -1.715 -6.091 1.928 -4.042
C14 -1.660 2.317 -2.600 -1.384 -0.461 -1.398
S15 -0.770 0.852 -2.599 -1.046 -1.401 -1.558
H16 -1.690 -1.641 1.789 0.001 0.003 0.002
H17 -0.796 0.389 0.814 -0.009 0.018 0.009
H18 1.692 -1.358 0.142 -0.004 0.002 -0.028
H19 3.063 0.683 0.578 -0.005 0.007 -0.010
H20 1.554 1.592 1.050 -0.003 0.019 -0.041
H21 2.107 0.218 -1.664 -0.053 0.061 -0.061
H22 0.561 3.267 -0.298 -1.842 -1.858 -2.368
H23 -1.552 4.202 -1.560 0.440 -0.150 0.291
H24 -2.508 2.435 -3.251 -0.089 -0.150 -0.155

CS(=O)(=O)[C@@H](CN)c1ccccc1

Energy above the relaxed shape: 2.168 eV

atom x y z Fx Fy Fz
C1 -0.021 2.491 -0.950 -5.490 0.186 -6.324
S2 0.087 0.975 -1.912 -0.735 -0.756 2.524
O3 -0.777 1.037 -3.047 0.094 0.376 -0.493
O4 1.449 0.574 -1.996 1.137 0.369 -0.844
C5 -0.602 -0.215 -0.750 -2.041 -0.990 -0.059
C6 -0.565 -1.633 -1.387 1.471 -2.530 1.431
N7 -1.576 -1.853 -2.447 0.794 2.223 1.431
C8 0.067 -0.186 0.605 -2.806 1.524 2.479
C9 -0.727 0.261 1.740 -1.736 -0.361 -3.015
C10 -0.217 0.290 3.007 0.133 0.617 1.136
C11 1.081 -0.039 3.240 2.605 -2.602 -4.212
C12 1.938 -0.624 2.119 -6.755 3.656 3.091
C13 1.357 -0.559 0.905 1.034 -1.165 -3.074
H14 -1.153 2.701 -0.813 1.811 -0.456 -0.141
H15 0.424 2.445 -0.102 3.248 -0.310 5.242
H16 0.311 3.210 -1.681 0.474 0.558 0.202
H17 -1.724 0.021 -0.682 1.567 -0.043 0.213
H18 -0.721 -2.517 -0.531 0.258 2.585 -1.925
H19 0.530 -1.810 -1.738 -1.634 0.244 0.404
H20 -1.348 -1.126 -3.126 -0.443 -0.549 -0.350
H21 -1.376 -2.744 -2.806 0.115 -1.176 -0.926
H22 -1.838 0.542 1.588 1.975 -0.453 0.103
H23 -0.798 0.644 3.850 -0.196 -0.016 -0.188
H24 1.547 -0.034 4.149 0.705 0.267 2.426
H25 2.890 -0.826 2.259 4.255 -1.159 0.707
H26 1.935 -0.861 0.033 0.162 -0.039 0.164

CC#C/C=C\CCO

Energy above the relaxed shape: 1.406 eV

atom x y z Fx Fy Fz
C1 -0.127 -0.776 3.349 -1.153 0.548 -1.569
C2 0.309 -0.110 2.088 -2.411 -3.790 6.993
C3 0.801 0.443 1.210 2.590 4.175 -7.016
C4 1.181 1.156 -0.024 1.357 0.935 3.972
C5 1.059 0.648 -1.210 -0.782 0.526 -5.245
C6 0.237 -0.577 -1.702 1.957 2.734 3.360
C7 -1.077 -0.198 -2.168 -0.393 2.949 0.815
O8 -1.859 0.413 -1.141 -3.301 -4.643 -2.922
H9 -0.543 -0.059 4.038 0.231 0.407 0.296
H10 -0.987 -1.387 3.086 0.060 -0.412 0.088
H11 0.615 -1.377 3.826 0.580 -0.245 0.103
H12 1.757 2.117 0.143 -0.856 -1.234 -0.336
H13 1.405 1.320 -2.092 -0.398 -1.123 1.553
H14 0.208 -1.150 -0.825 -0.625 -1.356 1.131
H15 0.840 -1.059 -2.356 1.466 -1.571 -2.456
H16 -1.586 -1.006 -2.481 -1.914 -2.867 -0.858
H17 -1.036 0.453 -3.019 0.241 0.629 -0.563
H18 -1.394 1.040 -0.750 3.349 4.336 2.647